Geometry, calculated (isolated molecules, Å, at the energy minimum)

32
C8H15N5O3S
N -2.55 -0.30 1.33
C -1.48 -0.26 -0.57
C 1.69 -0.75 -1.34
C 1.52 -1.59 -0.10
H 0.87 1.13 -0.63
C -0.70 0.19 -1.76
H -2.74 2.32 0.94
H -0.89 1.66 -3.03
H 2.72 -0.39 -1.36
H -0.79 -0.62 -2.49
H 0.19 -3.11 0.77
H 2.39 0.76 1.52
H -1.32 1.62 2.84
N -1.88 -1.49 -0.36
C -0.86 2.11 1.98
H 1.14 1.03 -2.35
O 0.44 1.63 1.76
N -1.89 0.50 0.46
H -0.78 3.18 2.19
H 1.58 -1.41 -2.20
H 0.41 0.67 1.59
N -2.53 -1.49 0.83
C 0.78 0.47 -1.49
O 2.68 -0.13 1.29
C -1.74 1.92 0.76
C 0.74 -2.84 -0.12
O -1.36 1.36 -2.24
S 2.53 -3.13 -0.07
N 1.45 -0.85 1.13
H -1.32 2.39 -0.12
H 1.46 -1.53 1.89
H 0.24 -3.10 -1.04
SMILES: OCCn1nnnc1[C@@H](O)CC[C@@]1(NO)CS1

47
C14H26N2O2S3
C 2.74 -0.55 2.53
H -3.80 -0.72 -1.07
C -1.04 -2.54 -1.12
H -1.02 3.23 -2.41
O -3.19 0.90 -2.87
C -1.16 0.02 -1.38
H -4.01 -0.24 0.60
C 4.09 1.39 1.65
C -2.04 0.12 -0.12
H -2.29 1.17 0.04
C 1.49 -0.01 1.84
H 0.81 0.22 -1.90
H -2.62 3.09 -1.90
C 1.89 0.81 0.61
C -2.36 -3.07 -0.58
N 0.23 0.29 -1.07
H 2.33 2.64 1.67
C 3.72 0.56 2.88
H 3.26 1.22 3.63
H -2.19 -4.03 -0.10
H -2.50 -2.11 1.33
O -0.87 1.14 -3.74
H 0.83 -0.82 1.53
H -0.54 -3.34 -1.67
S -1.80 1.17 -2.65
H -0.14 1.57 0.50
H 2.45 0.16 -0.07
H 4.62 0.76 0.93
N -1.71 2.66 -1.95
C 2.83 1.94 1.00
H -0.42 -1.35 -2.82
H -2.15 -1.45 -2.61
H 3.23 -1.27 1.87
H 4.62 0.15 3.33
H 2.46 -1.10 3.43
H -0.37 -2.26 -0.30
H -3.02 -3.27 -1.43
H -4.04 -2.60 0.65
H -1.41 -0.18 0.72
S 3.17 2.81 -0.55
C -3.08 -2.15 0.40
C 0.67 1.32 -0.17
H 4.76 2.20 1.92
C -1.21 -1.35 -2.07
C -3.31 -0.73 -0.09
H 0.93 0.63 2.53
S 1.14 2.96 -0.93
SMILES: NS(=O)(=O)C1(N[C@@H]2SS[C@@H]3CCCC[C@@H]23)CCCCCC1

28
C13H13NO
C 1.35 -1.57 -0.85
H -3.76 2.23 -0.40
C 1.55 -3.88 -0.16
H -0.28 -0.79 -2.01
C 3.46 -2.43 -0.03
H -0.26 -2.99 -0.90
H 1.12 0.27 -1.92
H -4.42 3.32 0.91
H 3.48 -4.50 0.53
C -2.24 2.91 1.07
H 3.14 -0.41 -0.67
C 0.51 -0.43 -1.34
H -2.23 3.19 2.11
H -1.95 3.87 -0.89
C -3.57 2.99 0.34
C -2.49 3.98 0.04
O -0.79 1.11 1.73
C -0.02 0.16 1.11
H 4.50 -2.27 0.20
N -0.99 1.41 -0.46
H 1.10 -4.86 -0.02
H 0.52 -0.53 1.74
C 2.89 -3.69 0.15
C -0.13 0.33 -0.22
C 2.69 -1.38 -0.53
C -1.33 1.81 0.72
C 0.78 -2.83 -0.65
H -2.60 4.99 0.40
SMILES: c1ccc(Cc2coc(C3CC3)n2)cc1